Calculated bonds broken and formed (gas phase, 298.15 K, bond dissociation enthalpies in kJ/mol, ±2 kJ/mol)

CC(=O)Nc1cnccc1N + hydrogen sulfide, S -> CC(=O)Nc1cnccc1S + ammonia, N; broken C-N in CC(=O)Nc1cnccc1N 453, S-H in hydrogen sulfide, S 380; formed C-S in CC(=O)Nc1cnccc1S 367, N-H in ammonia, N 449; ΔH 833 - 816 = 17 kJ/mol